Computed bonds broken and formed (gas phase, 298.15 K, bond dissociation enthalpies in kcal/mol, ±0.5 kcal/mol):

NC(=O)CCC(=O)S + Cl -> NC(=O)C(Cl)CC(=O)S + [H][H]: ΔH 16.5 kcal/mol
  broken: C-H in NC(=O)CCC(=O)S 95.6, Cl-H in Cl 103.0
  formed: C-Cl in NC(=O)C(Cl)CC(=O)S 78.0, H-H in [H][H] 104.1

O=CCCC(=O)B(O)O + F -> O=C(CF)B(O)O + CC=O: ΔH 14.7 kcal/mol
  broken: C-C in O=CCCC(=O)B(O)O 74.3, F-H in F 136.3
  formed: C-F in O=C(CF)B(O)O 100.6, C-H in CC=O 95.3

O=CCCC(=O)Br + [H][H] -> Br + O=CCCC=O: ΔH -3.4 kcal/mol
  broken: Br-C in O=CCCC(=O)Br 69.9, H-H in [H][H] 104.1
  formed: Br-H in Br 87.2, C-H in O=CCCC=O 90.2

O=CCCC(=O)C(F)F + CCl -> CCCC=O + O=C(Cl)C(F)F: ΔH -0.9 kcal/mol
  broken: C-C in O=CCCC(=O)C(F)F 87.8, C-Cl in CCl 83.6
  formed: C-C in CCCC=O 89.4, C-Cl in O=C(Cl)C(F)F 82.9

O=CCCC(=O)C=O + O -> O=CC(=O)O + CCC=O: ΔH -4.8 kcal/mol
  broken: C-C in O=CCCC(=O)C=O 84.5, O-H in O 118.6
  formed: C-O in O=CC(=O)O 106.2, C-H in CCC=O 101.7

CC#CC(=O)CC(=O)O + O -> O=C(O)CC(=O)O + C#CC: ΔH -7.5 kcal/mol
  broken: C-C in CC#CC(=O)CC(=O)O 116.9, O-H in O 118.6
  formed: C-O in O=C(O)CC(=O)O 109.6, C-H in C#CC 133.4

CC(=O)C(=O)CC(N)=O + F -> NC(=O)CF + CC(=O)C=O: ΔH 19.3 kcal/mol
  broken: C-C in CC(=O)C(=O)CC(N)=O 80.4, F-H in F 136.3
  formed: C-F in NC(=O)CF 108.8, C-H in CC(=O)C=O 88.6